Reaction energies, computed (gas phase, 298.15 K, machine-learned potential, ±0.8 kcal/mol)

reaction	ΔH (kcal/mol)
C=CCC(O)C=CC(=O)c1cccs1 + methanol, CO -> C=CCC(O)C=CC(O)(OC)c1cccs1	-3.1
C=CCC(O)C=CC(=O)c1cccs1 + water, O -> C=CCC(O)CC(O)C(=O)c1cccs1	-12.7
C=CCC(O)C=CC(=O)c1cccs1 + methylamine, CN -> C=CCC(O)C=CC(=NC)c1cccs1 + water, O	0.3
C=CCC(O)C=CC(=O)c1cccs1 + hydrogen, [H][H] -> CCCC(O)C=CC(=O)c1cccs1	-29.3